Calculated reaction thermochemistry (gas phase, 298.15 K, machine-learned potential, ±2 kJ/mol):

reaction: type; reaction enthalpy (kJ/mol)
Sc1cc(Br)n[nH]1 + nitric acid (O[N+](=O)[O-]) → O=[N+]([O-])c1c(Br)n[nH]c1S + water (O): nitration of the aromatic ring with nitric acid; -103.4
Sc1cc(Br)n[nH]1 + hydrogen chloride (Cl) → Sc1cc(Cl)n[nH]1 + hydrogen bromide (Br): exchange of bromine for chlorine; 3.7
CN(C)CC(N)C#N + water (O) → CN(C)CC(N)C(N)=O: addition of water to the C≡N bond; -92.2
CN(C)CC(N)C#N + methane (C) → CCN(C)C + N#CCN: exchange of groups with methane; 23.8
CN(C)CC(N)C#N + chlorine (ClCl) → CN(CCl)CC(N)C#N + hydrogen chloride (Cl): chlorination of a saturated carbon; -136.8
CN(C)CC(N)C#N + chlorine (ClCl) → CN(C)C(Cl)C(N)C#N + hydrogen chloride (Cl): chlorination of a saturated carbon; -138.5
OOC=CCBr + hydrogen chloride (Cl) → OOC=CCCl + hydrogen bromide (Br): exchange of bromine for chlorine; 10.8
OOC=CCBr + methane (C) → C=COO + bromoethane (CCBr): exchange of groups with methane; 14.0
OOC=CCBr + hydrogen ([H][H]) → OC=CCBr + water (O): reduction of the hydroperoxide with hydrogen; -330.2
OOC=CCBr + hydrogen ([H][H]) → OOCCCBr: hydrogenation of the C=C bond; -121.2